# Computed conformers (isolated molecules, atoms numbered as in the SMILES, hydrogens last, ±0.4 kJ/mol)

## NNc1cnc2ccnnc2c1Cl

conformer: shape | ΔE (kJ/mol)
- 1: H14-N1-N2-C3 -97°; N1-N2-C3-C4 -27° | 0.00
- 2: H14-N1-N2-C3 38°; N1-N2-C3-C4 27° | 3.90
- 3: H14-N1-N2-C3 29°; N1-N2-C3-C4 -133° | 14.55
- 4: H14-N1-N2-C3 -98°; N1-N2-C3-C4 124° | 25.94

19
NNc1cnc2ccnnc2c1Cl conformer 1, 0.00 kJ/mol
N 1.2756 -3.3210 -0.4334
N 1.7548 -2.0166 -0.1923
C 0.8076 -1.0107 -0.1485
C -0.4220 -1.1378 -0.8691
N -1.3466 -0.2174 -0.9376
C -1.1136 0.9511 -0.2721
C -2.0519 1.9856 -0.3009
C -1.7525 3.1317 0.3940
N -0.6084 3.3071 1.0986
N 0.2856 2.3585 1.1382
C 0.0601 1.1960 0.4722
C 1.0345 0.1682 0.5226
Cl 2.4883 0.3885 1.4113
H 1.1623 -3.8269 0.4367
H 1.9516 -3.8053 -1.0052
H 2.4706 -1.9252 0.5137
H -0.5994 -2.0662 -1.3928
H -2.9710 1.8649 -0.8554
H -2.4255 3.9756 0.4201

19
NNc1cnc2ccnnc2c1Cl conformer 2, 3.90 kJ/mol
N 0.9824 -3.5228 0.5667
N 1.2444 -2.2184 1.0209
C 0.5751 -1.1300 0.4994
C -0.7337 -1.2696 -0.0539
N -1.4664 -0.2912 -0.5194
C -0.9335 0.9611 -0.4644
C -1.6574 2.0639 -0.9291
C -1.0585 3.2949 -0.8426
N 0.1868 3.4928 -0.3399
N 0.8812 2.4840 0.1015
C 0.3509 1.2312 0.0551
C 1.1103 0.1408 0.5416
Cl 2.6819 0.3871 1.1824
H 0.8163 -3.5365 -0.4332
H 0.1677 -3.8856 1.0399
H 2.2263 -2.0658 1.1813
H -1.1729 -2.2582 -0.0955
H -2.6491 1.9271 -1.3346
H -1.5520 4.1952 -1.1764

19
NNc1cnc2ccnnc2c1Cl conformer 3, 14.55 kJ/mol
N -3.4992 0.8962 0.1678
N -2.4300 0.8238 1.0978
C -1.1811 0.3624 0.6960
C -0.5318 -0.6005 1.5332
N 0.6518 -1.1112 1.3437
C 1.3176 -0.6999 0.2247
C 2.5815 -1.2130 -0.0767
C 3.1952 -0.7528 -1.2150
N 2.6439 0.1635 -2.0477
N 1.4666 0.6580 -1.7860
C 0.7936 0.2473 -0.6794
C -0.4865 0.8074 -0.4059
Cl -1.0776 2.0622 -1.4152
H -3.3806 0.1857 -0.5469
H -3.4497 1.7930 -0.2935
H -2.7541 0.3572 1.9291
H -1.0698 -0.9367 2.4154
H 3.0389 -1.9414 0.5765
H 4.1714 -1.1010 -1.5178

19
NNc1cnc2ccnnc2c1Cl conformer 4, 25.94 kJ/mol
N -0.4941 2.5210 2.3109
N -1.2765 2.0848 1.2054
C -0.7600 0.9621 0.5488
C -1.5842 -0.1893 0.3999
N -1.2631 -1.2886 -0.2297
C -0.0113 -1.3286 -0.7662
C 0.4338 -2.4745 -1.4356
C 1.7007 -2.4493 -1.9578
N 2.5340 -1.3814 -1.8605
N 2.1438 -0.3043 -1.2436
C 0.8998 -0.2532 -0.6938
C 0.4876 0.9378 -0.0333
Cl 1.5075 2.3046 -0.0288
H -0.8749 2.1604 3.1768
H -0.5191 3.5298 2.3355
H -2.2500 1.9531 1.4407
H -2.5758 -0.1589 0.8431
H -0.2160 -3.3326 -1.5246
H 2.1179 -3.2927 -2.4873

## O/N=C(/Nc1nc(F)no1)C(F)(F)F

- 1: H15-O1-N2-C3 -180°; N2-C3-N4-C5 0°; C3-N4-C5-N6 180°; N2-C3-C11-F12 -61° | 0.00
- 2: H15-O1-N2-C3 180°; N2-C3-N4-C5 0°; C3-N4-C5-N6 0°; N2-C3-C11-F12 61° | 2.67
- 3: H15-O1-N2-C3 179°; N2-C3-N4-C5 119°; C3-N4-C5-N6 -174°; N2-C3-C11-F12 176° | 5.90
- 4: H15-O1-N2-C3 -180°; N2-C3-N4-C5 179°; C3-N4-C5-N6 1°; N2-C3-C11-F12 120° | 22.20

16
O/N=C(/Nc1nc(F)no1)C(F)(F)F conformer 1, 0.00 kJ/mol
O 1.2898 -0.1056 2.6544
N 0.9864 -0.2871 1.3097
C -0.0757 0.3378 0.9830
N -0.5662 0.2962 -0.3122
C -0.0529 -0.3636 -1.3815
N -0.5917 -0.3496 -2.5687
C 0.2900 -1.1354 -3.2287
F 0.1336 -1.4012 -4.4933
N 1.2972 -1.6174 -2.5653
O 1.0593 -1.0786 -1.2732
C -0.9083 1.1790 1.9447
F -1.3817 0.4472 2.9412
F -0.2033 2.1814 2.4450
F -1.9610 1.7100 1.3010
H 2.0964 -0.6171 2.7498
H -1.4117 0.8040 -0.5057

16
O/N=C(/Nc1nc(F)no1)C(F)(F)F conformer 2, 2.67 kJ/mol
O -0.2984 2.7568 -0.8037
N -0.2879 1.3665 -0.7605
C 0.1522 0.9417 0.3571
N 0.2505 -0.4162 0.6244
C -0.0891 -1.4351 -0.2034
N -0.5765 -1.4192 -1.4059
C -0.6757 -2.7561 -1.6282
F -1.1379 -3.2077 -2.7574
N -0.2991 -3.5684 -0.6894
O 0.1124 -2.6543 0.3102
C 0.6092 1.8402 1.5010
F -0.3744 2.6131 1.9337
F 1.6288 2.6038 1.1411
F 1.0172 1.0911 2.5405
H -0.6421 2.9265 -1.6837
H 0.6108 -0.6826 1.5242

16
O/N=C(/Nc1nc(F)no1)C(F)(F)F conformer 3, 5.90 kJ/mol
O -2.6033 -0.7940 1.7925
N -1.8160 0.2279 1.3033
C -1.1077 -0.1317 0.3058
N -0.3971 0.8762 -0.3592
C 0.9613 0.8809 -0.4436
N 1.6967 1.8305 -0.9400
C 2.9245 1.2818 -0.7656
F 3.9979 1.9167 -1.1358
N 3.0014 0.1047 -0.2221
O 1.6287 -0.1724 0.0143
C -1.1011 -1.5367 -0.2910
F -0.3285 -1.5843 -1.3715
F -2.3298 -1.8875 -0.6622
F -0.6558 -2.4289 0.5824
H -3.0581 -0.3763 2.5281
H -0.8134 1.7931 -0.3352

16
O/N=C(/Nc1nc(F)no1)C(F)(F)F conformer 4, 22.20 kJ/mol
O 0.9939 -2.5838 -2.1413
N 1.3706 -1.4711 -1.4176
C 0.4456 -0.8884 -0.7550
N 0.9122 0.2246 -0.0498
C 0.2953 1.1258 0.7498
N -0.9382 1.2290 1.1398
C -0.8453 2.3400 1.9133
F -1.8933 2.8128 2.5221
N 0.3111 2.9156 2.0313
O 1.1142 2.0746 1.2213
C -1.0311 -1.2524 -0.6506
F -1.3461 -1.4995 0.6179
F -1.3368 -2.3231 -1.3585
F -1.7766 -0.2443 -1.0950
H 1.8256 -2.8459 -2.5438
H 1.8989 0.3861 -0.1839

## O/N=C(\Nc1nc(F)no1)C(F)(F)F

- 1: H15-O1-N2-C3 -180°; N2-C3-N4-C5 180°; C3-N4-C5-N6 0°; N2-C3-C11-F12 0° | 0.00
- 2: H15-O1-N2-C3 180°; N2-C3-N4-C5 179°; C3-N4-C5-N6 -179°; N2-C3-C11-F12 120° | 1.13
- 3: H15-O1-N2-C3 -180°; N2-C3-N4-C5 50°; C3-N4-C5-N6 -173°; N2-C3-C11-F12 11° | 6.28

16
O/N=C(\Nc1nc(F)no1)C(F)(F)F conformer 1, 0.00 kJ/mol
O -0.2056 -1.4880 -2.6601
N 0.9901 -1.0449 -2.0913
C 0.7517 -0.4582 -0.9794
N -0.5305 -0.3261 -0.4848
C -0.9849 0.2521 0.6567
N -0.3498 0.8526 1.6137
C -1.3954 1.1809 2.4150
F -1.2017 1.8219 3.5293
N -2.5893 0.8395 2.0384
O -2.3107 0.1898 0.8114
C 1.9623 0.0806 -0.2430
F 3.0671 -0.1751 -0.9237
F 2.0758 -0.4857 0.9551
F 1.8705 1.3981 -0.0859
H 0.0889 -1.9051 -3.4726
H -1.2384 -0.7326 -1.0788

16
O/N=C(\Nc1nc(F)no1)C(F)(F)F conformer 2, 1.13 kJ/mol
O -1.2276 -2.7329 0.3186
N 0.1006 -2.4550 0.6423
C 0.3586 -1.2240 0.4048
N -0.5951 -0.3629 -0.0990
C -0.5679 0.9595 -0.4102
N -1.6007 1.6117 -0.8638
C -1.0517 2.8418 -1.0032
F -1.7557 3.8424 -1.4450
N 0.1973 2.9957 -0.6822
O 0.5347 1.6797 -0.2687
C 1.7737 -0.7787 0.7121
F 2.3702 -0.3186 -0.3864
F 2.4896 -1.7853 1.1781
F 1.7742 0.1893 1.6272
H -1.3066 -3.6659 0.5298
H -1.4935 -0.7969 -0.2543

16
O/N=C(\Nc1nc(F)no1)C(F)(F)F conformer 3, 6.28 kJ/mol
O 0.0687 2.1387 0.5446
N -1.1781 1.5571 0.5488
C -1.2007 0.4694 -0.1145
N -0.1393 -0.1524 -0.7651
C 1.0721 -0.4231 -0.2134
N 2.1060 -0.8876 -0.8519
C 2.9747 -1.0099 0.1807
F 4.1826 -1.4555 -0.0107
N 2.5726 -0.6626 1.3655
O 1.2384 -0.2630 1.0932
C -2.5286 -0.2342 -0.2476
F -3.5422 0.5053 0.1507
F -2.5317 -1.3735 0.4443
F -2.7203 -0.5586 -1.5382
H -0.0633 2.9298 1.0736
H -0.3107 -0.5799 -1.6599

## C#CCc1cc(OC)[nH]n1

- 1: C2-C3-C4-C5 39°; C5-C6-O7-C8 0° | 0.00
- 2: C2-C3-C4-C5 40°; C5-C6-O7-C8 -177° | 13.48

18
C#CCc1cc(OC)[nH]n1 conformer 1, 0.00 kJ/mol
C 3.4198 1.1032 -0.6278
C 2.8590 0.3082 0.0832
C 2.1597 -0.6598 0.9275
C 0.6719 -0.4789 0.9052
C -0.1463 -0.1438 -0.1999
C -1.4181 -0.1504 0.3274
O -2.6349 0.0906 -0.1797
C -2.6188 0.4255 -1.5614
N -1.3147 -0.4717 1.6309
N -0.0276 -0.6724 2.0117
H 3.9196 1.8085 -1.2436
H 2.4997 -0.5728 1.9587
H 2.4137 -1.6667 0.5900
H 0.1610 0.0841 -1.2034
H -2.2052 -0.3953 -2.1475
H -2.0292 1.3270 -1.7276
H -3.6508 0.5995 -1.8433
H -2.0587 -0.5347 2.2995

18
C#CCc1cc(OC)[nH]n1 conformer 2, 13.48 kJ/mol
C 3.9722 -0.0997 0.9547
C 3.2045 0.2651 0.1009
C 2.2621 0.7166 -0.9216
C 0.8426 0.3490 -0.6116
C 0.1859 0.3801 0.6358
C -1.0992 -0.0090 0.3421
O -2.1364 -0.1474 1.1832
C -3.3365 -0.6360 0.6075
N -1.1559 -0.2388 -0.9900
N 0.0415 -0.0290 -1.5981
H 4.6491 -0.4260 1.7042
H 2.5224 0.2858 -1.8875
H 2.3462 1.8004 -1.0214
H 0.5860 0.6279 1.6008
H -3.1882 -1.6298 0.1812
H -3.7108 0.0471 -0.1574
H -4.0565 -0.6952 1.4152
H -1.9291 -0.5610 -1.5381

## FC(F)(F)c1ocnc1NC/C=C/[C@@H]1C[C@@H]2CCCC[C@@H]21

- 1: F1-C2-C5-O6 -177°; N8-C9-N10-C11 30°; C9-N10-C11-C12 73°; N10-C11-C12-C13 1°; C12-C13-C14-C15 -142° | 0.00
- 2: F1-C2-C5-O6 178°; N8-C9-N10-C11 -30°; C9-N10-C11-C12 -70°; N10-C11-C12-C13 -113°; C12-C13-C14-C15 -138° | 11.31
- 3: F1-C2-C5-O6 180°; N8-C9-N10-C11 -29°; C9-N10-C11-C12 174°; N10-C11-C12-C13 119°; C12-C13-C14-C15 -5° | 13.05
- 4: F1-C2-C5-O6 61°; N8-C9-N10-C11 40°; C9-N10-C11-C12 65°; N10-C11-C12-C13 107°; C12-C13-C14-C15 148° | 16.18
- 5: F1-C2-C5-O6 -179°; N8-C9-N10-C11 21°; C9-N10-C11-C12 162°; N10-C11-C12-C13 114°; C12-C13-C14-C15 -128° | 17.87

## FC(F)(F)c1ocnc1NC/C=C/[C@@H]1C[C@@H]2CCCC[C@H]21

- 1: F1-C2-C5-O6 61°; N8-C9-N10-C11 31°; C9-N10-C11-C12 71°; N10-C11-C12-C13 113°; C12-C13-C14-C15 -131°; C15 on C16 equatorial; C14 on C21 equatorial | 0.00
- 2: F1-C2-C5-O6 178°; N8-C9-N10-C11 -30°; C9-N10-C11-C12 -72°; N10-C11-C12-C13 -119°; C12-C13-C14-C15 -132°; C15 on C16 equatorial; C14 on C21 equatorial | 0.11
- 3: F1-C2-C5-O6 61°; N8-C9-N10-C11 31°; C9-N10-C11-C12 72°; N10-C11-C12-C13 116°; C12-C13-C14-C15 115°; C15 on C16 equatorial; C14 on C21 equatorial | 0.64
- 4: F1-C2-C5-O6 -177°; N8-C9-N10-C11 25°; C9-N10-C11-C12 -174°; N10-C11-C12-C13 9°; C12-C13-C14-C15 -10°; C15 on C16 equatorial; C14 on C21 equatorial | 5.24
- 5: F1-C2-C5-O6 46°; N8-C9-N10-C11 142°; C9-N10-C11-C12 -48°; N10-C11-C12-C13 125°; C12-C13-C14-C15 118°; C15 on C16 equatorial; C14 on C21 equatorial | 6.12